**Conformers, computed (isolated molecules, atoms numbered as in the SMILES, hydrogens last, machine-learned potential, ±0.1 kcal/mol)**

**CN(c1ccsc1)[C@@H](OC[Si](C)(C)C)S(N)(=O)=O**

conformer: shape, energy above the lowest (kcal/mol)
- 1: C1-N2-C3-C4 -160°; C1-N2-C8-O9 157°; N2-C8-O9-C10 -71°; C8-O9-C10-Si11 -174°; O9-C10-Si11-C12 -178°, 0.00
- 2: C1-N2-C3-C4 33°; C1-N2-C8-O9 159°; N2-C8-O9-C10 -82°; C8-O9-C10-Si11 -90°; O9-C10-Si11-C12 -54°, 1.55
- 3: C1-N2-C3-C4 173°; C1-N2-C8-O9 -53°; N2-C8-O9-C10 -73°; C8-O9-C10-Si11 175°; O9-C10-Si11-C12 -61°, 2.24
- 4: C1-N2-C3-C4 35°; C1-N2-C8-O9 -48°; N2-C8-O9-C10 -72°; C8-O9-C10-Si11 170°; O9-C10-Si11-C12 56°, 2.72
- 5: C1-N2-C3-C4 172°; C1-N2-C8-O9 -50°; N2-C8-O9-C10 -143°; C8-O9-C10-Si11 -169°; O9-C10-Si11-C12 -56°, 3.46

**C[S@@](=O)[C@@H]1C(=O)N[C@@H]1C=O**

- 1: C1-S2-C4-C5 -65°; N7-C8-C9-O10 171°, 0.00
- 2: C1-S2-C4-C5 -62°; N7-C8-C9-O10 24°, 0.25
- 3: C1-S2-C4-C5 25°; N7-C8-C9-O10 -2°, 0.34